# Deprotonation enthalpies of COCC=CCC(=O)OC (calculated, gas phase, 298.15 K, ±0.5 kcal/mol)

| ion formed | atom | deprotonation enthalpy (kcal/mol) |
| --- | --- | --- |
| COCC=C[CH-]C(=O)OC | C | 351.2 |